Effects of one substituent (calculated, gas phase, 298.15 K, from a machine-learned potential, ±0.6 kcal/mol)

Bond dissociation enthalpy

substituent: molecule, product, bond dissociation enthalpy (kcal/mol)
- methoxycarbonyl: COC(=O)N1CCC(SC)C1, COC(=O)N1[CH]C(SC)CC1 + [H], 90.4
- mercapto: CSC1CCN(S)C1, CSC1[CH]N(S)CC1 + [H], 90.1
- methylsulfonyl: CSC1CCN(S(C)(=O)=O)C1, CSC1[CH]N(S(C)(=O)=O)CC1 + [H], 90.9
- acetamido: CSC1CCN(NC(C)=O)C1, CSC1[CH]N(NC(C)=O)CC1 + [H], 91.9
- benzyl: CSC1CCN(Cc2ccccc2)C1, CSC1[CH]N(Cc2ccccc2)CC1 + [H], 89.6

substituent: molecule, product, bond dissociation enthalpy (kcal/mol)
- methylthio: CSc1cccc(S(=O)(=O)NCCl)c1, CSc1cccc(S([NH])(=O)=O)c1 + [CH2]Cl, 89.0
- cyano: N#Cc1cccc(S(=O)(=O)NCCl)c1, N#Cc1cccc(S([NH])(=O)=O)c1 + [CH2]Cl, 89.1
- bromo: O=S(=O)(NCCl)c1cccc(Br)c1, [NH]S(=O)(=O)c1cccc(Br)c1 + [CH2]Cl, 88.9
- acetyl: CC(=O)c1cccc(S(=O)(=O)NCCl)c1, CC(=O)c1cccc(S([NH])(=O)=O)c1 + [CH2]Cl, 89.0
- H: O=S(=O)(NCCl)c1ccccc1, [NH]S(=O)(=O)c1ccccc1 + [CH2]Cl, 88.6

Hydration of the carbonyl group with O

substituent: molecule, product, reaction enthalpy (kcal/mol)
- isopropenyl: C=C(C)CC(=O)CC(O)c1ccccc1, C=C(C)CC(O)(O)CC(O)c1ccccc1, -5.4
- isopropyl: CC(C)CC(=O)CC(O)c1ccccc1, CC(C)CC(O)(O)CC(O)c1ccccc1, -2.9
- propynyl: CC#CCC(=O)CC(O)c1ccccc1, CC#CCC(O)(O)CC(O)c1ccccc1, -7.5
- methoxycarbonyl: COC(=O)CC(=O)CC(O)c1ccccc1, COC(=O)CC(O)(O)CC(O)c1ccccc1, -10.4
- H: CC(=O)CC(O)c1ccccc1, CC(O)(O)CC(O)c1ccccc1, -6.1